Calculated positions (Å), a relaxed molecule. Atoms in no particular order

atom x y z
C1 -0.025 1.330 -0.534
H2 0.616 -4.891 -0.307
H3 -0.599 -5.228 -1.549
C4 0.317 1.967 0.813
N5 -0.103 -2.454 -0.503
H6 0.869 -2.686 -0.597
H7 -1.106 1.416 -0.674
C8 0.252 3.975 1.992
H9 -0.043 5.015 1.887
H10 0.169 3.098 -1.875
H11 1.322 3.924 2.216
H12 1.392 1.858 1.007
O13 -0.040 3.328 0.773
H14 -1.539 -0.964 -0.413
O15 1.677 1.804 -2.166
C16 0.653 2.143 -1.622
H17 -0.303 3.522 2.818
C18 -0.447 -4.857 -0.536
H19 -0.990 -5.506 0.145
C20 -0.470 -1.110 -0.488
C21 0.401 -0.103 -0.563
H22 -0.224 1.445 1.610
H23 1.464 -0.295 -0.652
C24 -1.023 -3.469 -0.442
O25 -2.215 -3.259 -0.339

Bonds of each atom but hydrogen, with their lengths:
C1: C4 1.529, H7 1.093, C16 1.518, C21 1.495
C4: C1 1.529, H12 1.098, O13 1.408, H22 1.096
N5: H6 1.004, C20 1.393, C24 1.371
C8: H9 1.086, H11 1.094, O13 1.411, H17 1.093
O13: C4 1.408, C8 1.411
O15: C16 1.208
C16: C1 1.518, H10 1.100, O15 1.208
C18: H2 1.088, H3 1.089, H19 1.086, C24 1.506
C20: N5 1.393, H14 1.082, C21 1.334
C21: C1 1.495, C20 1.334, H23 1.084
C24: N5 1.371, C18 1.506, O25 1.215
O25: C24 1.215

Double bonds: O15=C16, C20=C21, C24=O25

C1 [C@@H]: H7, C16, C21 clockwise seen from C4
C21=C20 E: C1 and N5 on opposite sides

SMILES: COC[C@@H](C=O)/C=C/NC(C)=O

Atoms in the order of the SMILES: C8, O13, C4, C1, C16, O15, C21, C20, N5, C24, C18, O25